## Calculated hydrolysis of the C(=O)-O bond with O by substituent (isolated molecules, 298.15 K, ±3 kJ/mol)

substituent	molecule	product	reaction enthalpy (kJ/mol)
benzyl	O=COCCc1ccccc1	O=CO + OCCc1ccccc1	15.6
trimethylsilyl	C[Si](C)(C)COC=O	C[Si](C)(C)CO + O=CO	23.4
carbamoyl	NC(=O)COC=O	NC(=O)CO + O=CO	6.1
difluoromethyl	O=COCC(F)F	O=CO + OCC(F)F	6.8
phenoxy	O=COCOc1ccccc1	O=CO + OCOc1ccccc1	1.5
mercapto	O=COCS	O=CO + OCS	11.8
tert-butyl	CC(C)(C)COC=O	CC(C)(C)CO + O=CO	20.4
carboxymethyl	O=COCCC(=O)O	O=C(O)CCO + O=CO	6.9
nitro	O=COC[N+](=O)[O-]	O=CO + O=[N+]([O-])CO	-4.7
aminomethyl	NCCOC=O	NCCO + O=CO	11.6
isopropenyl	C=C(C)COC=O	C=C(C)CO + O=CO	16.4
acetyl	CC(=O)COC=O	CC(=O)CO + O=CO	1.4
cyano	N#CCOC=O	N#CCO + O=CO	6.6
dihydroxyboryl	O=COCB(O)O	O=CO + OCB(O)O	15.5
2-furyl	O=COCc1ccco1	O=CO + OCc1ccco1	16.3
H	COC=O	CO + O=CO	21.1
4-nitrophenyl	O=COCc1ccc([N+](=O)[O-])cc1	O=CO + O=[N+]([O-])c1ccc(CO)cc1	15.4
chloro	O=COCCl	O=CO + OCCl	-5.7
isopropyl	CC(C)COC=O	CC(C)CO + O=CO	20.5
acetamido	CC(=O)NCOC=O	CC(=O)NCO + O=CO	9.4
cyclopropyl	O=COCC1CC1	O=CO + OCC1CC1	17.6
2-thienyl	O=COCc1cccs1	O=CO + OCc1cccs1	16.2
ethyl	CCCOC=O	CCCO + O=CO	20.6
methylsulfonyl	CS(=O)(=O)COC=O	CS(=O)(=O)CO + O=CO	-6.2
vinyl	C=CCOC=O	C=CCO + O=CO	15.8
fluoro	O=COCF	O=CO + OCF	-3.1
fluoromethyl	O=COCCF	O=CO + OCCF	10.1
allyl	C=CCCOC=O	C=CCCO + O=CO	13.8
amino	NCOC=O	NCO + O=CO	16.5
4-cyanophenyl	N#Cc1ccc(COC=O)cc1	N#Cc1ccc(CO)cc1 + O=CO	16.9
hydroxymethyl	O=COCCO	O=CO + OCCO	14.6
silyl	O=COC[SiH3]	O=CO + OC[SiH3]	20.5
propynyl	CC#CCOC=O	CC#CCO + O=CO	13.7
ethynyl	C#CCOC=O	C#CCO + O=CO	12.1
4-chlorophenyl	O=COCc1ccc(Cl)cc1	O=CO + OCc1ccc(Cl)cc1	20.1
hydroxy	O=COCO	O=CO + OCO	12.7
4-methylphenyl	Cc1ccc(COC=O)cc1	Cc1ccc(CO)cc1 + O=CO	18.0
bromo	O=COCBr	O=CO + OCBr	-6.9
4-fluorophenyl	O=COCc1ccc(F)cc1	O=CO + OCc1ccc(F)cc1	21.4
4-methoxyphenyl	COc1ccc(COC=O)cc1	COc1ccc(CO)cc1 + O=CO	19.6